## Calculated bonds broken and formed (gas phase, 298.15 K, bond dissociation enthalpies in kJ/mol, ±2 kJ/mol)

O=S1(=O)CCC=C1Oc1ccccc1 + hydrogen, [H][H] → benzene, c1ccccc1 + O=S1(=O)CCC=C1O
Broken: C-O in O=S1(=O)CCC=C1Oc1ccccc1 324.5, H-H in hydrogen, [H][H] 435.4
Formed: C-H in benzene, c1ccccc1 471.0, O-H in O=S1(=O)CCC=C1O 360.3
ΔH = 759.9 - 831.3 = -71.4 kJ/mol

CN(C)c1ccc2cccc(C3CC3)c2c1 + hydrogen, [H][H] → dimethylamine, CNC + 1-cyclopropylnaphthalene, c1ccc2c(C3CC3)cccc2c1
Broken: N-C in CN(C)c1ccc2cccc(C3CC3)c2c1 397.7, H-H in hydrogen, [H][H] 435.4
Formed: N-H in dimethylamine, CNC 392.6, C-H in 1-cyclopropylnaphthalene, c1ccc2c(C3CC3)cccc2c1 470.9
ΔH = 833.1 - 863.5 = -30.4 kJ/mol

NCc1cc(F)on1 + hydrogen, [H][H] → Cc1cc(F)on1 + ammonia, N
Broken: C-N in NCc1cc(F)on1 321.1, H-H in hydrogen, [H][H] 435.4
Formed: C-H in Cc1cc(F)on1 392.4, N-H in ammonia, N 448.6
ΔH = 756.5 - 841.0 = -84.5 kJ/mol